## Isomers (computed, gas phase, 298.15 K, ±0.3 kcal/mol)

### C16H21NO6

isomer                                               ΔH relative to the lowest isomer listed (kcal/mol)
CC(=O)N[C@@]1(CO)c2ccoc2C[C@H]1OC(=O)[C@H]1CCCCO1    1.5
CC(=O)N[C@@]1(CO)c2ccoc2C[C@@H]1OC(=O)[C@@H]1CCCCO1  0.9
CC(=O)N[C@@]1(CO)c2ccoc2C[C@H]1OC(=O)[C@@H]1CCCCO1   0.1
CC(=O)N[C@@]1(CO)c2ccoc2C[C@@H]1OC(=O)[C@H]1CCCCO1   0.0

### C9H10ClNO2S

isomer                        ΔH relative to the lowest isomer listed (kcal/mol)
CS(=O)(=O)C/N=C\c1ccc(Cl)cc1  4.5
CS(=O)(=O)C/N=C/c1ccc(Cl)cc1  0.0